**Computed conformers of CC(C)(C)[C@@H]1C(=O)OC[C@H]1S(C)(=O)=O (isolated molecules, atoms numbered as in the SMILES, hydrogens last, machine-learned potential, ±0.4 kJ/mol)**

conformer: shape, energy above the lowest (kJ/mol)
1: C1-C2-C5-C6 61°; C9-C10-S11-C12 59°, 0.0
2: C1-C2-C5-C6 -179°; C9-C10-S11-C12 -176°, 6.1
3: C1-C2-C5-C6 57°; C9-C10-S11-C12 -69°, 7.4